Conformers, calculated (isolated molecules, atoms numbered as in the SMILES, hydrogens last, ±0.004 eV)

**CC(C)/C=C\[C@H](O)C=O**

conformer	shape	energy above the lowest (eV)
1	C1-C2-C4-C5 125°; C4-C5-C6-O7 -142°; C5-C6-O7-H20 -121°; C5-C6-C8-O9 120°; hydrogen bond O7-H···O9 2.04 Å	0.000
2	C1-C2-C4-C5 132°; C4-C5-C6-O7 52°; C5-C6-O7-H20 -131°; C5-C6-C8-O9 127°; hydrogen bond O7-H···O9 2.05 Å	0.049
3	C1-C2-C4-C5 -104°; C4-C5-C6-O7 -144°; C5-C6-O7-H20 51°; C5-C6-C8-O9 -79°	0.114
4	C1-C2-C4-C5 68°; C4-C5-C6-O7 -136°; C5-C6-O7-H20 -121°; C5-C6-C8-O9 120°; hydrogen bond O7-H···O9 2.03 Å	0.130
5	C1-C2-C4-C5 -112°; C4-C5-C6-O7 -151°; C5-C6-O7-H20 -119°; C5-C6-C8-O9 119°; hydrogen bond O7-H···O9 2.04 Å	0.140

**CC(=O)O/C=C/CC(N)=O**

conformer	shape	energy above the lowest (eV)
1	C1-C2-O4-C5 179°; C2-O4-C5-C6 179°; C5-C6-C7-C8 114°; C6-C7-C8-N9 -31°; C7-C8-N9-H18 2°	0.000
2	C1-C2-O4-C5 -177°; C2-O4-C5-C6 -83°; C5-C6-C7-C8 -100°; C6-C7-C8-N9 24°; C7-C8-N9-H18 -3°; hydrogen bond N9-H···O3 2.21 Å	0.008
3	C1-C2-O4-C5 179°; C2-O4-C5-C6 -178°; C5-C6-C7-C8 -127°; C6-C7-C8-N9 134°; C7-C8-N9-H18 -177°	0.036
4	C1-C2-O4-C5 -180°; C2-O4-C5-C6 178°; C5-C6-C7-C8 122°; C6-C7-C8-N9 -112°; C7-C8-N9-H18 173°	0.037

19
CC(=O)O/C=C/CC(N)=O conformer 1, 0.000 eV
C -1.419 -2.943 -2.016
C -0.335 -1.949 -1.742
O 0.576 -1.672 -2.471
O -0.521 -1.380 -0.516
C 0.416 -0.451 -0.109
C 0.281 0.145 1.071
C 1.260 1.157 1.574
C 0.714 2.573 1.711
N -0.254 2.910 0.822
O 1.146 3.348 2.541
H -2.388 -2.453 -1.960
H -1.398 -3.720 -1.255
H -1.270 -3.375 -2.998
H 1.224 -0.279 -0.804
H -0.569 -0.107 1.693
H 2.120 1.215 0.904
H 1.637 0.886 2.558
H -0.599 2.250 0.153
H -0.620 3.844 0.845

19
CC(=O)O/C=C/CC(N)=O conformer 2, 0.008 eV
C 2.266 2.598 0.680
C 1.154 1.659 0.336
O 0.074 1.623 0.867
O 1.511 0.839 -0.686
C 0.506 -0.027 -1.116
C 0.273 -1.178 -0.504
C -0.895 -2.041 -0.847
C -2.066 -1.890 0.125
N -2.119 -0.723 0.809
O -2.902 -2.767 0.235
H 2.346 3.348 -0.106
H 3.210 2.063 0.726
H 2.049 3.083 1.624
H -0.061 0.341 -1.960
H 0.884 -1.447 0.349
H -1.280 -1.790 -1.836
H -0.638 -3.097 -0.855
H -1.418 -0.004 0.727
H -2.894 -0.591 1.432

19
CC(=O)O/C=C/CC(N)=O conformer 3, 0.036 eV
C -0.357 -3.721 1.515
C 0.053 -2.287 1.627
O 0.330 -1.708 2.642
O 0.064 -1.705 0.398
C 0.411 -0.368 0.341
C 0.404 0.260 -0.827
C 0.763 1.707 -0.947
C -0.329 2.471 -1.677
N -0.709 3.642 -1.103
O -0.802 2.072 -2.722
H 0.262 -4.227 0.778
H -1.388 -3.772 1.171
H -0.265 -4.198 2.483
H 0.675 0.075 1.289
H 0.114 -0.259 -1.730
H 1.666 1.823 -1.551
H 0.965 2.136 0.034
H -1.458 4.156 -1.531
H -0.397 3.903 -0.189

19
CC(=O)O/C=C/CC(N)=O conformer 4, 0.037 eV
C 0.639 0.295 -3.899
C 0.357 -0.498 -2.661
O 0.484 -1.685 -2.537
O -0.063 0.325 -1.663
C -0.357 -0.265 -0.449
C -0.725 0.492 0.577
C -1.052 -0.091 1.917
C -0.156 0.523 2.979
N 0.746 -0.321 3.545
O -0.247 1.692 3.293
H 1.495 0.943 -3.720
H 0.852 -0.382 -4.718
H -0.212 0.929 -4.137
H -0.270 -1.341 -0.432
H -0.778 1.567 0.470
H -2.076 0.161 2.195
H -0.962 -1.177 1.892
H 1.428 0.071 4.169
H 0.899 -1.240 3.179

**CC(=O)O/C=C\CC(N)=O**

conformer	shape	energy above the lowest (eV)
1	C1-C2-O4-C5 -174°; C2-O4-C5-C6 -86°; C5-C6-C7-C8 117°; C6-C7-C8-N9 -49°; C7-C8-N9-H18 -7°; hydrogen bond N9-H···O3 2.04 Å	0.000
2	C1-C2-O4-C5 177°; C2-O4-C5-C6 84°; C5-C6-C7-C8 -119°; C6-C7-C8-N9 52°; C7-C8-N9-H18 176°; hydrogen bond N9-H···O3 2.04 Å	0.001
3	C1-C2-O4-C5 180°; C2-O4-C5-C6 179°; C5-C6-C7-C8 -105°; C6-C7-C8-N9 20°; C7-C8-N9-H18 -1°	0.004
4	C1-C2-O4-C5 -178°; C2-O4-C5-C6 -176°; C5-C6-C7-C8 104°; C6-C7-C8-N9 -26°; C7-C8-N9-H18 8°	0.004
5	C1-C2-O4-C5 179°; C2-O4-C5-C6 175°; C5-C6-C7-C8 124°; C6-C7-C8-N9 -114°; C7-C8-N9-H18 173°	0.043

19
CC(=O)O/C=C\CC(N)=O conformer 1, 0.000 eV
C -2.951 0.638 0.483
C -1.636 0.580 -0.229
O -1.361 -0.166 -1.133
O -0.776 1.493 0.278
C 0.453 1.640 -0.371
C 1.505 0.879 -0.105
C 1.532 -0.285 0.833
C 1.853 -1.605 0.137
N 1.125 -1.853 -0.977
O 2.702 -2.364 0.565
H -3.453 1.568 0.222
H -3.561 -0.205 0.182
H -2.795 0.637 1.558
H 0.468 2.462 -1.070
H 2.418 1.118 -0.634
H 0.572 -0.387 1.340
H 2.300 -0.151 1.591
H 0.358 -1.258 -1.246
H 1.248 -2.742 -1.424

19
CC(=O)O/C=C\CC(N)=O conformer 2, 0.001 eV
C -2.586 -1.459 -0.683
C -1.555 -0.376 -0.728
O -1.632 0.689 -0.171
O -0.492 -0.757 -1.472
C 0.527 0.178 -1.667
C 1.504 0.376 -0.793
C 1.628 -0.273 0.548
C 1.613 0.740 1.690
N 0.568 1.599 1.671
O 2.483 0.761 2.541
H -2.178 -2.315 -0.148
H -3.470 -1.094 -0.175
H -2.828 -1.785 -1.692
H 0.464 0.681 -2.620
H 2.267 1.088 -1.076
H 0.819 -0.987 0.703
H 2.572 -0.807 0.631
H 0.477 2.241 2.437
H -0.181 1.501 1.005

19
CC(=O)O/C=C\CC(N)=O conformer 3, 0.004 eV
C -1.930 -2.570 -0.655
C -2.108 -1.090 -0.526
O -3.148 -0.503 -0.428
O -0.890 -0.471 -0.533
C -0.886 0.905 -0.428
C 0.269 1.565 -0.414
C 1.620 0.931 -0.497
C 2.411 0.881 0.805
N 1.685 1.003 1.944
O 3.615 0.713 0.806
H -2.899 -3.053 -0.617
H -1.436 -2.794 -1.598
H -1.292 -2.933 0.147
H -1.861 1.361 -0.370
H 0.206 2.642 -0.327
H 2.253 1.458 -1.209
H 1.536 -0.099 -0.841
H 0.692 1.126 1.917
H 2.162 0.928 2.823

19
CC(=O)O/C=C\CC(N)=O conformer 4, 0.004 eV
C -0.824 1.901 -2.519
C -0.910 0.448 -2.175
O -1.591 -0.374 -2.722
O -0.089 0.166 -1.121
C -0.033 -1.149 -0.706
C 0.678 -1.477 0.370
C 1.440 -0.513 1.222
C 0.792 -0.155 2.554
N -0.558 -0.272 2.602
O 1.451 0.254 3.490
H 0.198 2.145 -2.803
H -1.502 2.117 -3.335
H -1.076 2.499 -1.646
H -0.585 -1.845 -1.317
H 0.689 -2.525 0.637
H 2.425 -0.905 1.467
H 1.586 0.427 0.690
H -1.069 -0.684 1.845
H -1.023 -0.058 3.465

**CO/C=C/C=C/C=C\CCO**

conformer	shape	energy above the lowest (eV)
1	C1-O2-C3-C4 -1°; C3-C4-C5-C6 179°; C5-C6-C7-C8 180°; C7-C8-C9-C10 108°; C8-C9-C10-O11 175°	0.000
2	C1-O2-C3-C4 169°; C3-C4-C5-C6 180°; C5-C6-C7-C8 -180°; C7-C8-C9-C10 -97°; C8-C9-C10-O11 64°	0.003
3	C1-O2-C3-C4 0°; C3-C4-C5-C6 180°; C5-C6-C7-C8 180°; C7-C8-C9-C10 -118°; C8-C9-C10-O11 -64°	0.005
4	C1-O2-C3-C4 0°; C3-C4-C5-C6 -180°; C5-C6-C7-C8 -177°; C7-C8-C9-C10 -98°; C8-C9-C10-O11 70°	0.021
5	C1-O2-C3-C4 -2°; C3-C4-C5-C6 -32°; C5-C6-C7-C8 -179°; C7-C8-C9-C10 94°; C8-C9-C10-O11 -64°	0.047

**CO/C=C/C=C\C=C\CCO**

conformer	shape	energy above the lowest (eV)
1	C1-O2-C3-C4 0°; C3-C4-C5-C6 179°; C5-C6-C7-C8 178°; C7-C8-C9-C10 14°; C8-C9-C10-O11 65°	0.000
2	C1-O2-C3-C4 0°; C3-C4-C5-C6 -179°; C5-C6-C7-C8 180°; C7-C8-C9-C10 -116°; C8-C9-C10-O11 -178°	0.013
3	C1-O2-C3-C4 -174°; C3-C4-C5-C6 -180°; C5-C6-C7-C8 -179°; C7-C8-C9-C10 -105°; C8-C9-C10-O11 64°	0.027
4	C1-O2-C3-C4 0°; C3-C4-C5-C6 180°; C5-C6-C7-C8 180°; C7-C8-C9-C10 -124°; C8-C9-C10-O11 58°	0.038
5	C1-O2-C3-C4 0°; C3-C4-C5-C6 179°; C5-C6-C7-C8 -180°; C7-C8-C9-C10 -2°; C8-C9-C10-O11 178°	0.046

**CC(=O)N[C@H]1CNCSC1**

conformer	shape	energy above the lowest (eV)
1	C1-C2-N4-C5 172°; C2-N4-C5-C6 162°; N4 on C5 axial	0.000
2	C1-C2-N4-C5 176°; C2-N4-C5-C6 159°; N4 on C5 equatorial	0.019
3	C1-C2-N4-C5 178°; C2-N4-C5-C6 -63°; N4 on C5 equatorial	0.067
4	C1-C2-N4-C5 -13°; C2-N4-C5-C6 151°; N4 on C5 equatorial	0.126
5	C1-C2-N4-C5 178°; C2-N4-C5-C6 159°; N4 on C5 equatorial	0.148